Calculated reaction thermochemistry (isolated molecules, 298.15 K, ±0.7 kcal/mol)

{"reaction": "CSC1COC(=O)C1C(N)Cl + Cl (hydrogen chloride) → CSC1COC(=O)C1CN + ClCl (chlorine)", "type": "reverse of the chlorination of a saturated carbon", "heat_of_reaction_kcal_per_mol": 34.4}